# Computed conformers (gas phase, atoms numbered as in the SMILES, hydrogens last, ±0.004 eV)

## O=C(N[C@H]1NCCC[C@@H]1CO)[C@@H]1Cc2ccncc2C1

| conformer | shape | ΔE (eV) |
| --- | --- | --- |
| 1 | O1-C2-N3-C4 0°; C2-N3-C4-N5 145°; C8-C9-C10-O11 173°; C9-C10-O11-H33 87°; O1-C2-C12-C13 -144°; N3 on C4 equatorial; C10 on C9 equatorial; hydrogen bond O11-H···O1 1.96 Å | 0.000 |
| 2 | O1-C2-N3-C4 10°; C2-N3-C4-N5 106°; C8-C9-C10-O11 60°; C9-C10-O11-H33 71°; O1-C2-C12-C13 40°; N3 on C4 equatorial; C10 on C9 equatorial | 0.040 |
| 3 | O1-C2-N3-C4 1°; C2-N3-C4-N5 65°; C8-C9-C10-O11 173°; C9-C10-O11-H33 -68°; O1-C2-C12-C13 122°; N3 on C4 axial; C10 on C9 axial | 0.078 |
| 4 | O1-C2-N3-C4 -8°; C2-N3-C4-N5 158°; C8-C9-C10-O11 -63°; C9-C10-O11-H33 -39°; O1-C2-C12-C13 106°; N3 on C4 axial; C10 on C9 axial; hydrogen bond O11-H···N5 2.06 Å | 0.085 |
| 5 | O1-C2-N3-C4 -2°; C2-N3-C4-N5 141°; C8-C9-C10-O11 57°; C9-C10-O11-H33 178°; O1-C2-C12-C13 58°; N3 on C4 axial; C10 on C9 axial | 0.106 |

## O=C(N[C@H]1NCCCN1[C@H](O)C1CC1)c1ccccc1

| conformer | shape | ΔE (eV) |
| --- | --- | --- |
| 1 | O1-C2-N3-C4 -8°; C2-N3-C4-N5 63°; C8-N9-C10-O11 -65°; N9-C10-O11-H31 -38°; N9-C10-C12-C13 -73°; N3 on C4 axial; C10 on N9 axial; hydrogen bond N5-H···O1 2.25 Å; hydrogen bond O11-H···N5 2.10 Å | 0.000 |
| 2 | O1-C2-N3-C4 -10°; C2-N3-C4-N5 64°; C8-N9-C10-O11 60°; N9-C10-O11-H31 161°; N9-C10-C12-C13 165°; N3 on C4 axial; C10 on N9 equatorial; hydrogen bond N3-H···O11 2.04 Å; hydrogen bond N5-H···O1 2.21 Å | 0.031 |
| 3 | O1-C2-N3-C4 -11°; C2-N3-C4-N5 63°; C8-N9-C10-O11 -88°; N9-C10-O11-H31 -2°; N9-C10-C12-C13 14°; N3 on C4 axial; C10 on N9 axial; hydrogen bond N5-H···O1 2.23 Å; hydrogen bond O11-H···N5 1.95 Å | 0.066 |
| 4 | O1-C2-N3-C4 -8°; C2-N3-C4-N5 60°; C8-N9-C10-O11 69°; N9-C10-O11-H31 49°; N9-C10-C12-C13 164°; N3 on C4 axial; C10 on N9 axial; hydrogen bond N5-H···O1 2.22 Å | 0.094 |
| 5 | O1-C2-N3-C4 -8°; C2-N3-C4-N5 165°; C8-N9-C10-O11 166°; N9-C10-O11-H31 -28°; N9-C10-C12-C13 -98°; N3 on C4 axial; C10 on N9 axial; hydrogen bond O11-H···O1 2.19 Å | 0.179 |

## O=C(N[C@H]1NCCO1)c1nnnc2ccccc12

| conformer | shape | ΔE (eV) |
| --- | --- | --- |
| 1 | O1-C2-N3-C4 10°; C2-N3-C4-N5 -59°; O1-C2-C9-N10 -174°; hydrogen bond N5-H···O1 2.21 Å | 0.000 |
| 2 | O1-C2-N3-C4 -1°; C2-N3-C4-N5 85°; O1-C2-C9-N10 175° | 0.016 |
| 3 | O1-C2-N3-C4 -4°; C2-N3-C4-N5 154°; O1-C2-C9-N10 178° | 0.035 |
| 4 | O1-C2-N3-C4 -8°; C2-N3-C4-N5 112°; O1-C2-C9-N10 172° | 0.047 |